Tautomeric equilibria (computed, isolated molecules, 298.15 K, from a machine-learned potential, ±0.6 kcal/mol):

| tautomer A | tautomer B | ΔH (A to B) (kcal/mol) | ΔG (A to B) (kcal/mol) |
| --- | --- | --- | --- |
| CC(C)=C1C=C(CC(=O)O)NN1 | CC(C)c1cc(CC(=O)O)n[nH]1 | -30.1 | -29.2 |
| CC(C)C1=CC(=CC(=O)O)NN1 | CC(C)c1cc(CC(=O)O)n[nH]1 | -17.4 | -17.8 |
| CC(C)c1cc(C=C(O)O)[nH]n1 | CC(C)c1cc(CC(=O)O)n[nH]1 | -20.1 | -19.6 |
| CC(C)c1cc(CC(=O)O)[nH]n1 | CC(C)c1cc(CC(=O)O)n[nH]1 | 0.4 | 0.8 |
| C=C(O)OCC(N)CCC(C)(C)C | CC(=O)OCC(N)CCC(C)(C)C | -26.7 | -28.5 |
| CN(c1nnon1)c1onnc1NC(=O)C1=NSC(=CN=O)N1 | CN(c1nnon1)c1onnc1NC(=O)c1nsc(C=NO)n1 | -19.1 | -19.2 |
| CN(c1nnon1)c1onnc1N=C(O)c1nsc(C=NO)n1 | CN(c1nnon1)c1onnc1NC(=O)c1nsc(C=NO)n1 | -11.1 | -10.5 |
| CN(c1nnon1)c1onnc1N=C(O)C1=NC(=CN=O)SN1 | CN(c1nnon1)c1onnc1NC(=O)c1nsc(C=NO)n1 | -39.4 | -38.8 |
| CN(c1nnon1)c1onnc1N=C(O)C1=NSC(=C=NO)N1 | CN(c1nnon1)c1onnc1NC(=O)c1nsc(C=NO)n1 | -51.1 | -49.7 |
| O=C(O)C(=C(O)O)c1ccc(F)cc1 | O=C(O)C(C(=O)O)c1ccc(F)cc1 | -5.1 | -6.2 |